## Computed conformers (gas phase, atoms numbered as in the SMILES, hydrogens last, ±0.1 kcal/mol)

### C=C[C@@H](CF)N/C=C\C(C)(C)C

conformer: shape | ΔE (kcal/mol)
1: C1-C2-C3-C4 111°; C2-C3-C4-F5 177°; C2-C3-N6-C7 67°; C3-N6-C7-C8 149°; C7-C8-C9-C10 60° | 0.00
2: C1-C2-C3-C4 -105°; C2-C3-C4-F5 -176°; C2-C3-N6-C7 73°; C3-N6-C7-C8 152°; C7-C8-C9-C10 114° | 0.89
3: C1-C2-C3-C4 -130°; C2-C3-C4-F5 -55°; C2-C3-N6-C7 82°; C3-N6-C7-C8 -160°; C7-C8-C9-C10 -178° | 1.13
4: C1-C2-C3-C4 -2°; C2-C3-C4-F5 66°; C2-C3-N6-C7 161°; C3-N6-C7-C8 147°; C7-C8-C9-C10 -63° | 1.30
5: C1-C2-C3-C4 -133°; C2-C3-C4-F5 -61°; C2-C3-N6-C7 166°; C3-N6-C7-C8 153°; C7-C8-C9-C10 -10° | 1.78

### C=C[C@@H](CF)N/C=C/C(F)F

1: C1-C2-C3-C4 118°; C2-C3-C4-F5 65°; C2-C3-N6-C7 69°; C3-N6-C7-C8 13°; C7-C8-C9-F10 -120° | 0.00
2: C1-C2-C3-C4 115°; C2-C3-C4-F5 65°; C2-C3-N6-C7 69°; C3-N6-C7-C8 11°; C7-C8-C9-F10 1° | 1.01
3: C1-C2-C3-C4 3°; C2-C3-C4-F5 67°; C2-C3-N6-C7 72°; C3-N6-C7-C8 13°; C7-C8-C9-F10 -119° | 1.07
4: C1-C2-C3-C4 117°; C2-C3-C4-F5 -70°; C2-C3-N6-C7 153°; C3-N6-C7-C8 13°; C7-C8-C9-F10 123° | 1.34
5: C1-C2-C3-C4 114°; C2-C3-C4-F5 178°; C2-C3-N6-C7 61°; C3-N6-C7-C8 152°; C7-C8-C9-F10 -116° | 1.43

### C=C[C@@H](CF)N/C=C\C(F)F

1: C1-C2-C3-C4 114°; C2-C3-C4-F5 177°; C2-C3-N6-C7 61°; C3-N6-C7-C8 157°; C7-C8-C9-F10 -136° | 0.00
2: C1-C2-C3-C4 120°; C2-C3-C4-F5 63°; C2-C3-N6-C7 67°; C3-N6-C7-C8 -158°; C7-C8-C9-F10 25° | 0.30
3: C1-C2-C3-C4 121°; C2-C3-C4-F5 63°; C2-C3-N6-C7 66°; C3-N6-C7-C8 -156°; C7-C8-C9-F10 21° | 0.54
4: C1-C2-C3-C4 122°; C2-C3-C4-F5 64°; C2-C3-N6-C7 64°; C3-N6-C7-C8 -155°; C7-C8-C9-F10 127° | 1.35
5: C1-C2-C3-C4 1°; C2-C3-C4-F5 -67°; C2-C3-N6-C7 160°; C3-N6-C7-C8 159°; C7-C8-C9-F10 -136° | 1.53

### C=C[C@@H](CF)N/C=C/C1CCC1

1: C1-C2-C3-C4 111°; C2-C3-C4-F5 178°; C2-C3-N6-C7 66°; C3-N6-C7-C8 144°; C7-C8-C9-C10 132° | 0.00
2: C1-C2-C3-C4 114°; C2-C3-C4-F5 65°; C2-C3-N6-C7 66°; C3-N6-C7-C8 16°; C7-C8-C9-C10 127° | 0.16
3: C1-C2-C3-C4 -3°; C2-C3-C4-F5 65°; C2-C3-N6-C7 163°; C3-N6-C7-C8 -17°; C7-C8-C9-C10 125° | 0.98
4: C1-C2-C3-C4 113°; C2-C3-C4-F5 60°; C2-C3-N6-C7 168°; C3-N6-C7-C8 -17°; C7-C8-C9-C10 -12° | 1.98
5: C1-C2-C3-C4 116°; C2-C3-C4-F5 50°; C2-C3-N6-C7 -63°; C3-N6-C7-C8 141°; C7-C8-C9-C10 131° | 2.93

### C=C[C@@H](CF)N/C=C/CC(C)=O

1: C1-C2-C3-C4 112°; C2-C3-C4-F5 178°; C2-C3-N6-C7 65°; C3-N6-C7-C8 144°; C7-C8-C9-C10 -110° | 0.00
2: C1-C2-C3-C4 113°; C2-C3-C4-F5 65°; C2-C3-N6-C7 64°; C3-N6-C7-C8 17°; C7-C8-C9-C10 107° | 0.21
3: C1-C2-C3-C4 123°; C2-C3-C4-F5 65°; C2-C3-N6-C7 68°; C3-N6-C7-C8 19°; C7-C8-C9-C10 133° | 0.25
4: C1-C2-C3-C4 121°; C2-C3-C4-F5 63°; C2-C3-N6-C7 61°; C3-N6-C7-C8 -145°; C7-C8-C9-C10 -114° | 0.63
5: C1-C2-C3-C4 121°; C2-C3-C4-F5 63°; C2-C3-N6-C7 62°; C3-N6-C7-C8 -144°; C7-C8-C9-C10 113° | 0.82

### C=C[C@@H](CF)N/C=C\CC(C)=O

1: C1-C2-C3-C4 120°; C2-C3-C4-F5 62°; C2-C3-N6-C7 69°; C3-N6-C7-C8 -160°; C7-C8-C9-C10 70°; hydrogen bond N6-H···O12 2.09 Å | 0.00
2: C1-C2-C3-C4 112°; C2-C3-C4-F5 -180°; C2-C3-N6-C7 62°; C3-N6-C7-C8 149°; C7-C8-C9-C10 69°; hydrogen bond N6-H···O12 2.26 Å | 0.42
3: C1-C2-C3-C4 -2°; C2-C3-C4-F5 -175°; C2-C3-N6-C7 157°; C3-N6-C7-C8 159°; C7-C8-C9-C10 -68°; hydrogen bond N6-H···O12 2.09 Å | 0.54
4: C1-C2-C3-C4 5°; C2-C3-C4-F5 -66°; C2-C3-N6-C7 -57°; C3-N6-C7-C8 -161°; C7-C8-C9-C10 71°; hydrogen bond N6-H···O12 2.07 Å | 0.65
5: C1-C2-C3-C4 112°; C2-C3-C4-F5 177°; C2-C3-N6-C7 66°; C3-N6-C7-C8 154°; C7-C8-C9-C10 -98° | 1.60